Electron affinities of radicals (calculated, isolated molecules, 298.15 K, machine-learned potential, ±1.8 kJ/mol)

radical         anion            electron affinity (kJ/mol)
[C]#CCC#CCSC    [C-]#CCC#CCSC    310
[C]#CCC(=O)OC   [C-]#CCC(=O)OC   302
C#C[CH]C(=O)OC  C#C[CH-]C(=O)OC  194